Calculated forces (±9 kJ/mol/nm), one bond to hydrogen stretched or pressed. Atoms in the order of the SMILES, hydrogens last

| molecule | bond | relaxed length (nm) | length (nm) | force on H, away from its neighbour (kJ/mol/nm) | energy above the relaxed shape (kJ/mol) |
| --- | --- | --- | --- | --- | --- |
| C=C(C)[C@H]1C=C[C@@H](B(O)O)C=C1 | C3–H17 | 0.1091 | 0.1310 | -3786 | 50.8 |
| CS(=O)(=O)[C@@H]1N[C@H]1C=O | C1–H11 | 0.1086 | 0.1412 | -4534 | 99.6 |
| CC/C=C\[C@@H](C=O)C(C)(C)C | C11–H29 | 0.1092 | 0.0960 | 6121 | 35.3 |